**Bond dissociation enthalpies, calculated (gas phase, 298.15 K, machine-learned potential, ±0.4 kcal/mol)**

C=CCC=NCF

| bond | radicals formed | bond dissociation enthalpy (kcal/mol) |
| --- | --- | --- |
| C-H | C=C[CH]C=NCF + [H] | 77.3 |
| C-C | [CH2]C=C + [CH]=NCF | 78.1 |
| C-N | C=CCC=[N] + [CH2]F | 80.9 |
| C-H | C=CCC=N[CH]F + [H] | 85.7 |
| C-C | [CH]=C + [CH2]C=NCF | 89.1 |
| C-H | C=CC[C]=NCF + [H] | 100.5 |
| C-F | [CH2]N=CCC=C + [F] | 104.8 |
| C-H | C=[C]CC=NCF + [H] | 108.6 |
| C-H | [CH]=CCC=NCF + [H] | 111.3 |

COCNC(=O)C(C)N

| bond | radicals formed | bond dissociation enthalpy (kcal/mol) |
| --- | --- | --- |
| C-C | COCNC(=O)[CH]N + [CH3] | 80.6 |
| C-O | C[O] + [CH2]NC(=O)C(C)N | 82.2 |
| C-N | C[CH]C(=O)NCOC + [NH2] | 82.2 |
| C-H | COCNC(=O)[C](C)N + [H] | 82.4 |
| C-C | COCN[C]=O + C[CH]N | 82.7 |
| C-O | [CH3] + CC(N)C(=O)NC[O] | 84.5 |
| C-H | CO[CH]NC(=O)C(C)N + [H] | 94.8 |
| C-H | [CH2]OCNC(=O)C(C)N + [H] | 96.6 |
| C-N | [CH2]OC + CC(N)C([NH])=O | 98.3 |
| C-N | COC[NH] + CC(N)[C]=O | 98.6 |
| N-H | COCNC(=O)C(C)[NH] + [H] | 100.6 |
| C-H | [CH2]C(N)C(=O)NCOC + [H] | 102.2 |
| N-H | COC[N]C(=O)C(C)N + [H] | 110.3 |

[N-]=[N+]=NC=CN

| bond | radicals formed | bond dissociation enthalpy (kcal/mol) |
| --- | --- | --- |
| N-H | [N-]=[N+]=NC=C[NH] + [H] | 84.2 |
| C-N | [N]=[N+]=[N-] + [CH]=CN | 88.2 |
| C-N | [CH]=CN=[N+]=[N-] + [NH2] | 104.6 |
| C-H | [N-]=[N+]=NC=[C]N + [H] | 109.5 |
| C-H | [N-]=[N+]=N[C]=CN + [H] | 111.0 |

FC(F)C1C=CC=C1

| bond | radicals formed | bond dissociation enthalpy (kcal/mol) |
| --- | --- | --- |
| C-C | F[CH]F + [CH]1C=CC=C1 | 77.2 |
| C-H | FC(F)[C]1C=CC=C1 + [H] | 83.1 |
| C-H | F[C](F)C1C=CC=C1 + [H] | 102.7 |
| C-H | FC(F)C1C=[C]C=C1 + [H] | 115.9 |
| C-H | FC(F)C1[C]=CC=C1 + [H] | 117.3 |
| C-F | [F] + F[CH]C1C=CC=C1 | 121.8 |